Enthalpies of isomers (calculated, gas phase, 298.15 K, ±0.8 kJ/mol)

C5H8F2S

isomer: relative enthalpy (kJ/mol)
FC(F)[C@@H]1CC[C@@H]1S: 7
FC(F)[C@@H]1CC[C@H]1S: 0

C5H4BrN3O

O/N=C\c1cnnc(Br)c1: 7
O/N=C/c1cnnc(Br)c1: 0